**Conformers (calculated, isolated molecules, atoms numbered as in the SMILES, hydrogens last, ±0.1 kcal/mol)**

O=C(O)CC[C@H](O)[C@@H]1CO1

{"conformer": "1", "shape": "O1-C2-O3-H11 2°; O1-C2-C4-C5 1°; C2-C4-C5-C6 -66°; C4-C5-C6-O7 84°; C5-C6-O7-H17 -39°; hydrogen bond O7-H···O1 1.84 Å", "relative_energy_kcal_per_mol": 0.00}
{"conformer": "2", "shape": "O1-C2-O3-H11 0°; O1-C2-C4-C5 -6°; C2-C4-C5-C6 -71°; C4-C5-C6-O7 -61°; C5-C6-O7-H17 -178°", "relative_energy_kcal_per_mol": 0.20}
{"conformer": "3", "shape": "O1-C2-O3-H11 0°; O1-C2-C4-C5 1°; C2-C4-C5-C6 -179°; C4-C5-C6-O7 -58°; C5-C6-O7-H17 -80°; hydrogen bond O7-H···O10 2.17 Å", "relative_energy_kcal_per_mol": 0.74}
{"conformer": "4", "shape": "O1-C2-O3-H11 2°; O1-C2-C4-C5 12°; C2-C4-C5-C6 -84°; C4-C5-C6-O7 55°; C5-C6-O7-H17 18°; hydrogen bond O7-H···O1 1.90 Å", "relative_energy_kcal_per_mol": 0.90}
{"conformer": "5", "shape": "O1-C2-O3-H11 -2°; O1-C2-C4-C5 -26°; C2-C4-C5-C6 -79°; C4-C5-C6-O7 -174°; C5-C6-O7-H17 -176°", "relative_energy_kcal_per_mol": 1.46}

C=CC[C@H](C=O)/C=C/C(=C)C

{"conformer": "1", "shape": "C1-C2-C3-C4 -113°; C2-C3-C4-C5 -66°; C3-C4-C5-O6 -12°; C3-C4-C7-C8 -128°; C7-C8-C9-C10 -179°", "relative_energy_kcal_per_mol": 0.00}
{"conformer": "2", "shape": "C1-C2-C3-C4 3°; C2-C3-C4-C5 -169°; C3-C4-C5-O6 -4°; C3-C4-C7-C8 -138°; C7-C8-C9-C10 -177°", "relative_energy_kcal_per_mol": 0.68}
{"conformer": "3", "shape": "C1-C2-C3-C4 -120°; C2-C3-C4-C5 -178°; C3-C4-C5-O6 109°; C3-C4-C7-C8 -130°; C7-C8-C9-C10 180°", "relative_energy_kcal_per_mol": 1.08}
{"conformer": "4", "shape": "C1-C2-C3-C4 -4°; C2-C3-C4-C5 -66°; C3-C4-C5-O6 130°; C3-C4-C7-C8 -127°; C7-C8-C9-C10 -180°", "relative_energy_kcal_per_mol": 1.15}
{"conformer": "5", "shape": "C1-C2-C3-C4 -120°; C2-C3-C4-C5 -66°; C3-C4-C5-O6 132°; C3-C4-C7-C8 11°; C7-C8-C9-C10 179°", "relative_energy_kcal_per_mol": 1.24}

CSc1c[nH]c(CO)c1

{"conformer": "1", "shape": "C1-S2-C3-C4 -104°; N5-C6-C7-O8 -54°; C6-C7-O8-H17 -56°", "relative_energy_kcal_per_mol": 0.00}
{"conformer": "2", "shape": "C1-S2-C3-C4 102°; N5-C6-C7-O8 -51°; C6-C7-O8-H17 -58°", "relative_energy_kcal_per_mol": 0.09}
{"conformer": "3", "shape": "C1-S2-C3-C4 0°; N5-C6-C7-O8 54°; C6-C7-O8-H17 58°", "relative_energy_kcal_per_mol": 1.05}
{"conformer": "4", "shape": "C1-S2-C3-C4 -103°; N5-C6-C7-O8 37°; C6-C7-O8-H17 -170°", "relative_energy_kcal_per_mol": 1.16}
{"conformer": "5", "shape": "C1-S2-C3-C4 -101°; N5-C6-C7-O8 -37°; C6-C7-O8-H17 171°", "relative_energy_kcal_per_mol": 1.19}